# Heats of reaction (computed, isolated molecules, 298.15 K, from a machine-learned potential, ±0.6 kcal/mol)

| reaction | type | reaction enthalpy (kcal/mol) |
| --- | --- | --- |
| C#CCC=NC + chlorine, ClCl -> C#CC(Cl)C=NC + hydrogen chloride, Cl | chlorination of a saturated carbon | -23.7 |
| C#CCC=NC + methane, C -> acetylene, C#C + CCC=NC | exchange of groups with methane | 6.1 |
| C#CCC=NC + hydrogen, [H][H] -> C=CCC=NC | hydrogenation of the C#C bond to C=C | -40.7 |
| C#CCC=NC + chlorine, ClCl -> C#CCC=NCCl + hydrogen chloride, Cl | chlorination of a saturated carbon | -27.5 |
| C#CCC=NC + methane, C -> ethylacetylene, C#CCC + C=NC | exchange of groups with methane | 6.8 |
| C#CCC=NC + hydrogen, [H][H] -> C#CCCNC | hydrogenation of the C=N bond | -21.3 |
| C#CCC=NCC=O + methane, C -> C#CCC=NC + acetaldehyde, CC=O | exchange of groups with methane | 1.7 |
| C#CCC=NCC=O + methanol, CO -> C#CCC=NCC(O)OC | addition of methanol to the carbonyl group | -13.1 |
| C#CCC=NCC=O + hydrogen cyanide, C#N -> C#CCC=NCC(O)C#N | addition of hydrogen cyanide to the carbonyl group | -16.2 |
| C#CCC=NCC=O + hydrogen peroxide, OO -> C#CCC=NCC(=O)O + water, O | oxidation of the C(=O)-H group with hydrogen peroxide | -88.2 |
| C#CCC=NCC=O + methane, C -> ethylacetylene, C#CCC + C=NCC=O | exchange of groups with methane | 6.8 |
| C#CCC=NCC=O + chlorine, ClCl -> C#CCC=NC(Cl)C=O + hydrogen chloride, Cl | chlorination of a saturated carbon | -27.9 |
| C#CCC=NCC=O + methylamine, CN -> C#CCC=NCC=NC + water, O | imine formation with methylamine | -5.6 |
| C#CCC=NCC=O + hydrogen, [H][H] -> C#CCCNCC=O | hydrogenation of the C=N bond | -22.7 |
| C#CCC=NCN + hydrogen, [H][H] -> C=CCC=NCN | hydrogenation of the C#C bond to C=C | -40.7 |
| C#CCC=NCN + chlorine, ClCl -> C#CCC=NC(N)Cl + hydrogen chloride, Cl | chlorination of a saturated carbon | -33.4 |
| C#CCC=NCN + methane, C -> ethylacetylene, C#CCC + C=NCN | exchange of groups with methane | 7.0 |
| C#CCC=NCN + hydrogen, [H][H] -> C#CCCNCN | hydrogenation of the C=N bond | -21.6 |
| C#CCC=NCN + methane, C -> acetylene, C#C + CCC=NCN | exchange of groups with methane | 6.0 |
| C#CCC=NCN(C)C + chlorine, ClCl -> C#CCC=NC(Cl)N(C)C + hydrogen chloride, Cl | chlorination of a saturated carbon | -35.0 |
| C#CCC=NCN(C)C + chlorine, ClCl -> C#CCC=NCN(C)CCl + hydrogen chloride, Cl | chlorination of a saturated carbon | -29.9 |
| C#CCC=NCN(C)C + hydrogen, [H][H] -> C#CCCNCN(C)C | hydrogenation of the C=N bond | -22.1 |
| C#CCC=NCN(C)C + methane, C -> acetylene, C#C + CCC=NCN(C)C | exchange of groups with methane | 5.6 |
| C#CCC=NCN(C)C + methane, C -> ethylacetylene, C#CCC + C=NCN(C)C | exchange of groups with methane | 7.1 |
| C#CCC=NCN(C)C + hydrogen, [H][H] -> C=CCC=NCN(C)C | hydrogenation of the C#C bond to C=C | -40.8 |